Computed electron affinities of radicals (gas phase, 298.15 K, from a machine-learned potential, ±1.9 kJ/mol):

radical                    anion                       electron affinity (kJ/mol)
C=C[CH]C(=O)CCC            C=C[CH-]C(=O)CCC            179.2
C=CCC(=O)[CH]CC            C=CCC(=O)[CH-]CC            178.1
C=C[CH]C(=O)CF             C=C[CH-]C(=O)CF             199.7
C=CCC(=O)[CH]F             C=CCC(=O)[CH-]F             182.7
C=C[CH]C(=O)C[N+](=O)[O-]  C=C[CH-]C(=O)C[N+](=O)[O-]  236.5